**Reaction thermochemistry (computed, isolated molecules, 298.15 K, ±0.5 kcal/mol)**

reaction	ΔH (kcal/mol)
OC1(C(F)F)CCC1 -> FC(F)C1=CCC1 + water (O)	18.2
OC1(C(F)F)CCC1 + chlorine (ClCl) -> OC1(C(F)F)CC(Cl)C1 + hydrogen chloride (Cl)	-30.9
OC1(C(F)F)CCC1 + methane (C) -> CC1(O)CCC1 + FCF	7.8
OC1(C(F)F)CCC1 -> FC(F)=C1CCC1 + water (O)	21.3